Proton affinities of C=CC(C=O)OC(C)=O (calculated, isolated molecules, 298.15 K, ±2 kJ/mol)

{"ion_formed": "C=CC(C=O)OC(C)=[OH+]", "atom": "O", "proton_affinity_kj_per_mol": 837.6}
{"ion_formed": "C=CC(C=O)[OH+]C(C)=O", "atom": "O", "proton_affinity_kj_per_mol": 776.6}